**Calculated geometry and vibrations (gas phase, Å, at the energy minimum)**

C=CC[C@@H]1O[C@H]1c1ccc(N)cc1, C11H13NO

Vibrational wavenumbers, cm⁻¹: 36, 47, 85, 94, 106, 196, 214, 272, 277, 362, 364, 411, 416, 424, 492, 538, 573, 635, 648, 668, 739, 777, 813, 830, 844, 864, 913, 928, 938, 951, 966, 976, 1026, 1033, 1059, 1093, 1111, 1137, 1143, 1174, 1194, 1234, 1259, 1272, 1306, 1309, 1322, 1329, 1355, 1385, 1456, 1463, 1474, 1500, 1565, 1636, 1658, 1677, 1694, 3034, 3084, 3116, 3123, 3142, 3162, 3167, 3172, 3183, 3195, 3236, 3565, 3668
Zero-point energy: 569 kJ/mol
Entropy at 298.15 K (vibrations below 60 cm^-1 counted as 60): 462.2 J/(mol K)
Rotational constants (GHz): 2.723, 0.304, 0.293

26
C=CC[C@@H]1O[C@H]1c1ccc(N)cc1 C11H13NO
C 2.8227 -3.6652 2.0879
C 2.0278 -3.3848 1.0567
C 2.1334 -2.1429 0.2255
C 0.8663 -1.3362 0.2871
O -0.2418 -1.8652 -0.4485
C 0.3302 -0.6210 -0.8758
C -0.5143 0.5883 -0.7425
C -0.2483 1.7171 -1.5122
C -1.0067 2.8719 -1.3745
C -2.0624 2.9173 -0.4641
N -2.7952 4.0925 -0.2799
C -2.3390 1.7810 0.3006
C -1.5747 0.6331 0.1610
H 2.6997 -4.5701 2.6646
H 3.6220 -2.9951 2.3773
H 1.2328 -4.0706 0.7872
H 2.9689 -1.5317 0.5728
H 2.3157 -2.4058 -0.8189
H 0.5908 -0.9556 1.2668
H 0.8956 -0.6948 -1.8003
H 0.5604 1.6968 -2.2319
H -0.7830 3.7417 -1.9785
H -3.7256 3.9458 0.0746
H -2.8035 4.7026 -1.0801
H -3.1614 1.8000 1.0042
H -1.8104 -0.2490 0.7408

C=CC[C@@H]1O[C@H]1c1ccc([N+](=O)[O-])cc1, C11H11NO3

Vibrational wavenumbers, cm⁻¹: 34, 48, 55, 59, 75, 142, 160, 191, 243, 287, 346, 364, 404, 419, 480, 496, 528, 544, 635, 675, 700, 719, 763, 793, 830, 854, 862, 881, 890, 926, 944, 964, 987, 1002, 1026, 1032, 1037, 1113, 1120, 1125, 1133, 1172, 1193, 1234, 1263, 1284, 1315, 1320, 1337, 1349, 1378, 1387, 1436, 1460, 1481, 1493, 1538, 1585, 1653, 1655, 1696, 3029, 3078, 3117, 3141, 3143, 3170, 3187, 3204, 3235, 3236, 3237
Zero-point energy: 532 kJ/mol
Entropy at 298.15 K (vibrations below 60 cm^-1 counted as 60): 492.2 J/(mol K)
Rotational constants (GHz): 2.043, 0.232, 0.216

26
C=CC[C@@H]1O[C@H]1c1ccc([N+](=O)[O-])cc1 C11H11NO3
C 3.1019 1.7030 2.7422
C 1.7803 1.8667 2.7276
C 1.0362 2.5462 1.6211
C 0.0161 1.6669 0.9434
O -0.7951 0.8457 1.7845
C 0.1268 0.2034 0.8968
C -0.4580 -0.5776 -0.2192
C -1.7890 -0.3964 -0.5947
C -2.3189 -1.1049 -1.6631
C -1.4985 -1.9931 -2.3423
N -2.0521 -2.7430 -3.4760
O -1.3150 -3.5340 -4.0463
O -3.2158 -2.5298 -3.7824
C -0.1760 -2.2031 -1.9851
C 0.3381 -1.4887 -0.9126
H 3.5988 1.2140 3.5672
H 3.7217 2.0625 1.9309
H 1.1823 1.4953 3.5508
H 1.7342 2.9094 0.8642
H 0.5073 3.4182 2.0154
H -0.5398 2.1340 0.1350
H 0.9795 -0.2459 1.3944
H -2.4063 0.2892 -0.0322
H -3.3452 -0.9850 -1.9715
H 0.4206 -2.9118 -2.5369
H 1.3658 -1.6413 -0.6114